Bonds broken and formed, calculated (gas phase, 298.15 K, bond dissociation enthalpies in kcal/mol, from a machine-learned potential, ±0.5 kcal/mol):

C#Cc1coc(Br)n1 + water, O → C#Cc1coc(O)n1 + hydrogen bromide, Br; broken C-Br in C#Cc1coc(Br)n1 84.0, O-H in water, O 118.6; formed C-O in C#Cc1coc(O)n1 122.2, Br-H in hydrogen bromide, Br 87.2; ΔH 202.6 - 209.4 = -6.8 kcal/mol

C#Cc1coc(C(C)(C)C)n1 + methane, C → C#Cc1coc(C)n1 + isobutane, CC(C)C; broken C-C in C#Cc1coc(C(C)(C)C)n1 110.8, C-H in methane, C 104.7; formed C-C in C#Cc1coc(C)n1 114.2, C-H in isobutane, CC(C)C 96.8; ΔH 215.5 - 211.0 = 4.5 kcal/mol

C#Cc1coc(C(C)C)n1 + chlorine, ClCl → CC(C)c1nc(Cl)co1 + chloroacetylene, C#CCl; broken C-C in C#Cc1coc(C(C)C)n1 144.7, Cl-Cl in chlorine, ClCl 57.8; formed C-Cl in CC(C)c1nc(Cl)co1 100.1, C-Cl in chloroacetylene, C#CCl 109.6; ΔH 202.5 - 209.7 = -7.2 kcal/mol